**Bond lengths and angles (calculated, isolated molecules, atoms numbered as in the SMILES, hydrogens last)**

C=CC/C=C\N[C@H](C=C)CC(=O)O:

bond,length (Å)
C1=C2,1.332
C2-C3,1.503
C3-C4,1.506
C4=C5,1.341
C5-N6,1.384
N6-C7,1.445
C7-C8,1.511
C8=C9,1.330
C7-C10,1.530
C10-C11,1.505
C11=O12,1.205
C11-O13,1.346

angle,value (degrees)
C1-C2-C3,124.3
C2-C3-C4,112.6
C3-C4-C5,123.0
C4-C5-N6,125.4
C5-N6-C7,118.8
N6-C7-C8,115.6
N6-C7-C10,110.1
C8-C7-C10,110.3
C7-C8-C9,125.0
C7-C10-C11,113.8
C10-C11-O12,126.3
C10-C11-O13,111.6
O12-C11-O13,122.1

O=C(CCO)[C@H](O)C(F)(F)F:

bond,length (Å)
O1=C2,1.213
C2-C3,1.501
C3-C4,1.519
C4-O5,1.413
C2-C6,1.536
C6-O7,1.387
C6-C8,1.526
C8-F9,1.342
C8-F10,1.325
C8-F11,1.335

angle,value (degrees)
O1-C2-C3,122.7
O1-C2-C6,116.9
C3-C2-C6,120.3
C2-C3-C4,112.0
C3-C4-O5,112.1
C2-C6-O7,110.4
C2-C6-C8,111.4
O7-C6-C8,109.2
C6-C8-F9,110.7
C6-C8-F10,111.2
C6-C8-F11,111.5
F9-C8-F10,107.6
F9-C8-F11,107.5
F10-C8-F11,108.1

O=C(O)[C@@H]1CC[C@H]2CC[C@H]2CC1:

bond,length (Å)
O1=C2,1.204
C2-O3,1.353
C2-C4,1.508
C4-C5,1.528
C5-C6,1.529
C6-C7,1.516
C7-C8,1.545
C8-C9,1.544
C9-C10,1.548
C10-C11,1.518
C11-C12,1.528
C12-C4,1.538
C10-C7,1.556

angle,value (degrees)
O1-C2-O3,122.1
O1-C2-C4,125.9
O3-C2-C4,112.0
C2-C4-C5,110.0
C2-C4-C12,107.0
C5-C4-C12,115.6
C4-C5-C6,113.0
C5-C6-C7,113.5
C6-C7-C8,118.4
C6-C7-C10,119.5
C8-C7-C10,89.0
C7-C8-C9,88.9
C8-C9-C10,89.3
C9-C10-C11,114.2

CO[C@H](C=O)CB(O)O:

bond,length (Å)
C1-O2,1.419
O2-C3,1.422
C3-C4,1.515
C4=O5,1.205
C3-C6,1.524
C6-B7,1.585
B7-O8,1.361
B7-O9,1.359

angle,value (degrees)
C1-O2-C3,112.1
O2-C3-C4,109.5
O2-C3-C6,108.5
C4-C3-C6,108.8
C3-C4-O5,124.2
C3-C6-B7,114.7
C6-B7-O8,118.0
C6-B7-O9,122.6
O8-B7-O9,119.4

CC(=O)O[C@H](N)C(=O)OCC(C)(C)C:

bond,length (Å)
C1-C2,1.497
C2=O3,1.206
C2-O4,1.345
O4-C5,1.445
C5-N6,1.420
C5-C7,1.525
C7=O8,1.203
C7-O9,1.329
O9-C10,1.442
C10-C11,1.523
C11-C12,1.527
C11-C13,1.526
C11-C14,1.526

angle,value (degrees)
C1-C2-O3,125.8
C1-C2-O4,111.4
O3-C2-O4,122.8
C2-O4-C5,115.0
O4-C5-N6,110.0
O4-C5-C7,109.4
N6-C5-C7,107.7
C5-C7-O8,123.0
C5-C7-O9,110.4
O8-C7-O9,126.6
C7-O9-C10,117.2
O9-C10-C11,111.8
C10-C11-C12,106.6
C10-C11-C13,110.0

COc1ccc([C@H]2COC(=O)[C@H]2B(O)O)cc1:

bond,length (Å)
C1-O2,1.414
O2-C3,1.359
C3:C4,1.391
C4:C5,1.395
C5:C6,1.391
C6-C7,1.510
C7-C8,1.531
C8-O9,1.444
O9-C10,1.346
C10=O11,1.205
C10-C12,1.509
C12-B13,1.588
B13-O14,1.360
B13-O15,1.351
C6:C16,1.398
C16:C17,1.383
C17:C3,1.396
C12-C7,1.542

angle,value (degrees)
C1-O2-C3,116.9
O2-C3-C4,124.5
O2-C3-C17,115.8
C4-C3-C17,119.6
C3-C4-C5,119.6
C4-C5-C6,121.5
C5-C6-C7,122.3
C5-C6-C16,118.0
C7-C6-C16,119.8
C6-C7-C8,113.4
C6-C7-C12,113.1
C8-C7-C12,100.2
C7-C8-O9,105.9
C8-O9-C10,109.8